Calculated positions (Å), displacements from the relaxed shape (Å), forces (eV/Å, ±0.009) and work on the way back, half of force times distance (eV), distorted molecules. Atoms in the order of the SMILES, hydrogens last

COCOC(=O)O

atom x y z dx dy dz Fx Fy Fz work
C1 -0.187 -1.245 -1.598 0.057 -0.037 0.037 -11.173 3.156 2.477 0.331
O2 -0.067 0.253 -1.406 0.148 0.070 -0.052 -0.280 -0.697 0.221 0.051
C3 1.037 0.711 -0.481 0.260 0.179 -0.015 -7.323 -7.568 0.442 1.633
O4 0.382 -0.048 0.876 -0.133 -0.063 0.029 2.266 3.565 -0.881 0.276
C5 -0.277 0.854 1.723 0.002 0.075 0.122 1.161 -4.059 -2.832 0.324
O6 -0.646 1.938 1.332 0.038 0.061 -0.007 0.204 -1.080 2.487 0.038
O7 -0.474 -0.055 2.845 0.069 -0.166 0.115 -3.178 7.900 0.735 0.723
H8 -0.526 -1.925 -0.675 -0.032 -0.142 0.069 0.640 2.134 -1.710 0.221
H9 -1.162 -1.414 -2.528 -0.155 -0.057 -0.137 3.263 0.725 2.945 0.475
H10 0.622 -1.544 -1.910 -0.100 -0.003 0.111 8.275 -3.276 -3.545 0.606
H11 1.664 0.035 -0.913 -0.072 -0.052 -0.181 3.561 -0.954 0.469 0.146
H12 0.965 1.690 -0.594 0.147 0.076 -0.167 0.374 4.260 0.551 -0.143
H13 -1.075 0.792 3.389 0.025 0.098 0.135 2.210 -4.106 -1.360 0.265

Sum of the work: 4.944 eV. Energy above the relaxed shape: 5.595 eV

CC#CC[C@H](COC)OC(C)=O

atom x y z dx dy dz Fx Fy Fz work
C1 -2.806 2.505 0.839 -0.029 -0.027 0.110 -0.272 0.518 -6.561 0.364
C2 -1.607 1.876 0.360 -0.114 -0.154 0.113 7.211 -1.299 -2.720 0.465
C3 -0.441 1.543 -0.080 -0.010 -0.081 0.075 -7.310 2.916 2.278 -0.004
C4 0.784 1.171 -0.639 -0.067 0.058 -0.001 0.473 -4.041 -3.167 0.131
C5 1.031 -0.412 -0.301 -0.005 -0.034 0.075 -2.427 3.963 -0.683 0.087
C6 0.033 -1.281 -0.925 0.072 -0.053 0.089 -2.888 3.867 -3.056 0.342
O7 0.004 -0.924 -2.448 -0.030 0.103 -0.043 0.195 -2.002 2.612 0.162
C8 -0.979 -1.798 -3.030 -0.012 -0.050 0.054 1.020 2.799 -3.843 0.180
O9 1.008 -0.552 1.065 0.059 0.119 0.037 -2.424 -1.330 -0.297 0.156
C10 2.049 -0.354 1.784 0.004 0.044 0.022 3.105 1.759 0.221 -0.047
C11 1.838 -0.580 3.164 0.030 0.140 -0.042 0.652 -6.567 0.011 0.450
O12 3.137 0.026 1.421 0.072 -0.019 0.121 0.232 -0.002 -1.413 0.077
H13 -2.646 3.371 1.314 -0.011 -0.024 -0.063 0.589 2.713 2.404 0.112
H14 -3.420 2.874 -0.151 -0.009 0.040 -0.048 1.139 -1.134 2.281 0.083
H15 -3.277 1.749 1.273 0.026 -0.017 -0.023 -2.921 -2.364 2.465 0.046
H16 1.619 1.651 -0.338 -0.055 -0.002 -0.166 2.431 1.672 2.181 0.250
H17 1.021 1.315 -1.766 0.095 0.052 -0.050 -1.594 -0.444 1.327 0.120
H18 1.894 -0.618 -0.741 -0.124 0.058 -0.001 4.237 -0.980 -1.239 0.290
H19 0.198 -2.263 -0.802 0.067 0.018 -0.039 0.886 -3.536 0.246 0.007
H20 -0.993 -1.048 -0.597 0.027 -0.116 0.030 0.321 -0.036 0.182 -0.009
H21 -1.932 -1.412 -2.734 0.032 0.025 0.024 -0.862 -0.485 0.304 0.016
H22 -0.908 -1.605 -4.228 -0.054 -0.065 -0.084 -0.163 -0.265 2.743 0.102
H23 -0.814 -2.841 -2.964 0.049 -0.017 -0.050 0.169 -1.019 0.834 0.008
H24 2.725 -0.564 3.733 0.015 -0.042 -0.040 0.592 0.546 0.680 0.021
H25 1.483 -1.767 3.142 -0.036 -0.003 -0.166 1.134 2.372 0.269 0.046
H26 0.979 -0.257 3.526 -0.009 -0.146 -0.055 -3.526 2.379 1.941 0.211

Sum of the work: 3.667 eV. Energy above the relaxed shape: 3.871 eV